## Enthalpies of isomers, calculated (gas phase, 298.15 K)

### C10H15BF5N3O4Si (±1.4 kJ/mol)

isomer: relative enthalpy (kJ/mol)
- C[Si](C)(C)OB(O)[C@H](O)[C@@H](c1cc(OC(F)(F)F)nnn1)C(F)F: 0.0
- C[Si](C)(C)OB(O)[C@H](O)[C@H](c1cc(OC(F)(F)F)nnn1)C(F)F: 2.8

### C10H8N2O3S (±3 kJ/mol)

- O=C(O)c1nc(CSc2ccccc2)no1: 0.0
- N#Cc1ccc(CSC(=O)C[N+](=O)[O-])cc1: 194.0
- N#Cc1ccc(CC(=S)OC[N+](=O)[O-])cc1: 239.8
- N#Cc1ccc(COC(=S)C[N+](=O)[O-])cc1: 246.8